Computed geometry (isolated molecules, Å, at the energy minimum)

21
C7H10N2O2
H -2.0172 -1.5999 -2.2729
H -2.2158 2.3601 0.7148
C 0.3723 -1.0937 -0.2687
C 0.8893 0.2860 -0.6372
H 1.8225 0.4891 -0.1163
H -0.9072 3.5320 0.7476
C -1.5779 -0.8879 -1.5791
O 0.2443 0.8503 1.8292
H -1.4252 2.7480 2.2623
N 3.6693 -2.1068 -0.2634
C -1.2743 2.6127 1.1979
N -0.7076 -1.6192 -0.6752
H -2.3910 -0.4458 -1.0033
C 2.5982 -2.0371 0.1667
H 1.2716 -1.3976 1.6410
C 1.2324 -1.9038 0.6759
H -1.0863 -0.0921 -2.1403
O -0.0560 1.3242 -0.3417
H 1.0588 0.3591 -1.7085
H 0.7872 -2.8874 0.7984
C -0.2876 1.5096 0.9728
SMILES: C/N=C(/CC#N)COC(C)=O